Tautomers, calculated (gas phase, 298.15 K, ±1.5 kJ/mol):

| tautomer A | tautomer B | ΔH (A to B) (kJ/mol) | ΔG (A to B) (kJ/mol) | B at equilibrium (%) |
| --- | --- | --- | --- | --- |
| C=C(C)C(O)=C1CC1 | C=C(C)C(=O)C1CC1 | -88.5 | -88.3 | >99 |